Computed effects of one substituent (gas phase, 298.15 K, ±3 kJ/mol)

Bond dissociation enthalpy

{"substituent": "isopropyl", "molecule": "COC(=O)CNC(=O)NCC(C)C", "product": "COC(=O)CN[C]=O + CC(C)C[NH]", "bond_dissociation_enthalpy_kj_per_mol": 395}
{"substituent": "ethyl", "molecule": "CCCNC(=O)NCC(=O)OC", "product": "CCC[NH] + COC(=O)CN[C]=O", "bond_dissociation_enthalpy_kj_per_mol": 395}
{"substituent": "methyl", "molecule": "CCNC(=O)NCC(=O)OC", "product": "CC[NH] + COC(=O)CN[C]=O", "bond_dissociation_enthalpy_kj_per_mol": 396}
{"substituent": "acetyl", "molecule": "COC(=O)CNC(=O)NCC(C)=O", "product": "COC(=O)CN[C]=O + CC(=O)C[NH]", "bond_dissociation_enthalpy_kj_per_mol": 401}
{"substituent": "methoxy", "molecule": "COCNC(=O)NCC(=O)OC", "product": "COC[NH] + COC(=O)CN[C]=O", "bond_dissociation_enthalpy_kj_per_mol": 401}

Oxime formation with NO

{"substituent": "bromo", "molecule": "O=C(CBr)CC1CC1", "product": "ON=C(CBr)CC1CC1 + O", "reaction_enthalpy_kj_per_mol": -52}
{"substituent": "methylsulfonyl", "molecule": "CS(=O)(=O)CC(=O)CC1CC1", "product": "CS(=O)(=O)CC(CC1CC1)=NO + O", "reaction_enthalpy_kj_per_mol": -48}
{"substituent": "vinyl", "molecule": "C=CCC(=O)CC1CC1", "product": "C=CCC(CC1CC1)=NO + O", "reaction_enthalpy_kj_per_mol": -47}
{"substituent": "H", "molecule": "CC(=O)CC1CC1 ((2-oxopropyl)cyclopropane)", "product": "CC(CC1CC1)=NO + O", "reaction_enthalpy_kj_per_mol": -46}
{"substituent": "methyl", "molecule": "CCC(=O)CC1CC1", "product": "CCC(CC1CC1)=NO + O", "reaction_enthalpy_kj_per_mol": -43}